**Heats of reaction, calculated (gas phase, 298.15 K, ±0.8 kcal/mol)**

| reaction | type | reaction enthalpy (kcal/mol) | Gibbs energy of reaction (kcal/mol) |
| --- | --- | --- | --- |
| CC(C)C1(F)CCCO1 + C → CC + CCC1(F)CCCO1 | exchange of groups with methane | 4.0 | 2.8 |
| CC(C)C1(NCC2Cc3nn[nH]c3CN2)NCCc2cnccc21 + C → CC + CCC1(NCC2Cc3nn[nH]c3CN2)NCCc2cnccc21 | exchange of groups with methane | 4.0 | 2.1 |
| CC(C)C1(NN)CC1C(C)(C)C + [H][H] → CC(C)C(NN)C(C)C(C)(C)C | opening of the three-membered ring with hydrogen | -29.4 | -20.7 |
| CC(C)C1(O)C(C(F)(F)F)C1(C)S + ClCl → CC(CCl)C1(O)C(C(F)(F)F)C1(C)S + Cl | chlorination of a saturated carbon | -27.6 | -26.9 |
| CC(C)C1(P(C)C)SC(OC(F)(F)F)CCC1C#N + ClCl → CC(C)C1(P(C)C)SC(OC(F)(F)F)C(Cl)CC1C#N + Cl | chlorination of a saturated carbon | -26.4 | -25.6 |